Tautomers, computed (isolated molecules, 298.15 K, ±0.6 kcal/mol):

tautomer A: tautomer B; ΔH (A to B) (kcal/mol); ΔG (A to B) (kcal/mol)
- Nc1cccc(C(=O)NCF)c1: Nc1cccc(C(O)=NCF)c1; 11.9; 12.1
- Nc1cccc(C(=O)NC[N+](=O)[O-])c1: Nc1cccc(C(O)=NC[N+](=O)[O-])c1; 13.2; 13.8
- Nc1cccc(C(=O)NC[N+](=O)[O-])c1: Nc1cccc(C(O)=NC=[N+]([O-])O)c1; 16.7; 17.3
- Nc1cccc(C(=O)NC[N+](=O)[O-])c1: Nc1cccc(C(=O)NC=[N+]([O-])O)c1; 9.8; 9.4
- O=C(NCBr)c1cccc(C(F)(F)F)c1: OC(=NCBr)c1cccc(C(F)(F)F)c1; 11.1; 11.3
- O=C(NCBr)c1cccc(Cc2ccccc2)c1: OC(=NCBr)c1cccc(Cc2ccccc2)c1; 12.5; 12.5